Bond dissociation enthalpies of O=CC1CCC(=O)C(F)C1, calculated (isolated molecules, 298.15 K, machine-learned potential, ±2 kJ/mol):

| bond | radicals formed | bond dissociation enthalpy (kJ/mol) |
| --- | --- | --- |
| C-C | [CH]=O + O=C1CC[CH]CC1F | 345 |
| C-H | O=C[C]1CCC(=O)C(F)C1 + [H] | 369 |
| C-H | O=CC1CCC(=O)[C](F)C1 + [H] | 370 |
| C-H | O=[C]C1CCC(=O)C(F)C1 + [H] | 375 |
| C-H | O=CC1C[CH]C(=O)C(F)C1 + [H] | 388 |
| C-H | O=CC1[CH]CC(=O)C(F)C1 + [H] | 415 |
| C-H | O=CC1[CH]C(F)C(=O)CC1 + [H] | 418 |
| C-F | O=CC1C[CH]C(=O)CC1 + [F] | 432 |